**Conformers of C=C[C@H](OC/C=C\C(C)=O)c1cccs1, computed (gas phase, atoms numbered as in the SMILES, hydrogens last, machine-learned potential, ±0.1 kcal/mol)**

| conformer | shape | energy above the lowest (kcal/mol) |
| --- | --- | --- |
| 1 | C1-C2-C3-O4 136°; C2-C3-O4-C5 166°; C3-O4-C5-C6 179°; O4-C5-C6-C7 179°; C6-C7-C8-C9 179° | 0.00 |
| 2 | C1-C2-C3-O4 -123°; C2-C3-O4-C5 178°; C3-O4-C5-C6 95°; O4-C5-C6-C7 -141°; C6-C7-C8-C9 163° | 0.63 |
| 3 | C1-C2-C3-O4 -125°; C2-C3-O4-C5 170°; C3-O4-C5-C6 -179°; O4-C5-C6-C7 178°; C6-C7-C8-C9 -179° | 1.11 |
| 4 | C1-C2-C3-O4 12°; C2-C3-O4-C5 80°; C3-O4-C5-C6 -177°; O4-C5-C6-C7 176°; C6-C7-C8-C9 -176° | 1.38 |
| 5 | C1-C2-C3-O4 148°; C2-C3-O4-C5 -67°; C3-O4-C5-C6 173°; O4-C5-C6-C7 180°; C6-C7-C8-C9 -179° | 2.27 |